# Geometry (calculated, isolated molecules, Å, at the energy minimum)

28
C12H14O2
C -1.62 1.78 1.50
O -3.75 2.50 2.35
H 4.53 -2.91 -1.11
H -0.19 0.10 -2.75
H -1.52 2.48 0.67
C 1.31 -2.03 -0.55
C 2.54 -2.64 -0.36
C 2.14 -0.98 -2.54
C -1.88 2.89 3.71
H 4.18 -1.42 -3.05
C 3.58 -2.43 -1.26
C -0.25 -0.54 -1.87
H 2.68 -3.29 0.49
H 0.50 -2.18 0.15
H -0.82 2.82 3.87
C -1.83 -0.01 -0.03
H -3.97 1.85 1.67
H -0.63 1.49 1.85
H -1.00 -1.30 -2.08
H -2.49 3.39 4.45
C 3.38 -1.60 -2.35
C -0.70 0.27 -0.69
H 1.99 -0.33 -3.40
O -2.34 0.64 1.05
H -2.47 -0.83 -0.32
C -2.42 2.40 2.60
C 1.10 -1.19 -1.65
H -0.06 1.08 -0.37

Structure: C=C(O)CO/C=C/Cc1ccccc1